**Calculated reaction energies (isolated molecules, 298.15 K, ±3 kJ/mol)**

{"reaction": "CSC(N)C(=O)OCOC(C)=O + ClCl = CC(=O)OCOC(=O)C(N)SCCl + Cl", "type": "chlorination of a saturated carbon", "reaction_enthalpy_kj_per_mol": -104.4, "delta_g_kj_per_mol": -101.3}
{"reaction": "CSC(N)C(=O)OCOC(C)=O + O = CC(=O)OCO + CSC(N)C(=O)O", "type": "hydrolysis of the C(=O)-O bond", "reaction_enthalpy_kj_per_mol": -2.9, "delta_g_kj_per_mol": -10.4}
{"reaction": "CSC(N)C(=O)OCOC(C)=O + OO = CC(=O)OCOC(=O)C(N)S(C)=O + O", "type": "oxidation of the sulfur atom with hydrogen peroxide", "reaction_enthalpy_kj_per_mol": -213.5, "delta_g_kj_per_mol": -207.3}
{"reaction": "CSC(N)C(=O)OCOC(C)=O + O = CC(=O)O + CSC(N)C(=O)OCO", "type": "hydrolysis of the C(=O)-O bond", "reaction_enthalpy_kj_per_mol": -3.8, "delta_g_kj_per_mol": -10.9}
{"reaction": "NCNC(CO)C(=O)O = NCNCCO + O=C=O", "type": "loss of carbon dioxide", "reaction_enthalpy_kj_per_mol": -21.3, "delta_g_kj_per_mol": -69.1}
{"reaction": "NCNC(CO)C(=O)O + C = CC(NCN)C(=O)O + CO", "type": "exchange of groups with methane", "reaction_enthalpy_kj_per_mol": 31.0, "delta_g_kj_per_mol": 16.6}
{"reaction": "NCNC(CO)C(=O)O = NCNC(C=O)C(=O)O + [H][H]", "type": "loss of hydrogen from the alcohol", "reaction_enthalpy_kj_per_mol": 77.2, "delta_g_kj_per_mol": 39.8}
{"reaction": "NCNC(CO)C(=O)O = C=C(NCN)C(=O)O + O", "type": "loss of water", "reaction_enthalpy_kj_per_mol": 12.2, "delta_g_kj_per_mol": -40.2}